**Bonds broken and formed (calculated, isolated molecules, 298.15 K, bond dissociation enthalpies in kJ/mol, ±1.8 kJ/mol)**

OCCC=CCBr + hydrogen, [H][H] → C=CCBr + ethanol, CCO: ΔH -26 kJ/mol
  broken: C-C in OCCC=CCBr 432, H-H in hydrogen, [H][H] 435
  formed: C-H in C=CCBr 467, C-H in ethanol, CCO 426

C#Cc1ncc(Cl)cn1 + water, O → hydroxyacetylene, C#CO + Clc1cncnc1: ΔH 84 kJ/mol
  broken: C-C in C#Cc1ncc(Cl)cn1 560, O-H in water, O 496
  formed: C-O in hydroxyacetylene, C#CO 512, C-H in Clc1cncnc1 460

CC(C)(N)O + hydrogen chloride, Cl → CC(N)(O)Cl + methane, C: ΔH 2 kJ/mol
  broken: C-C in CC(C)(N)O 361, Cl-H in hydrogen chloride, Cl 431
  formed: C-Cl in CC(N)(O)Cl 352, C-H in methane, C 438